Bonds broken and formed, calculated (isolated molecules, 298.15 K, bond dissociation enthalpies in kcal/mol, from a machine-learned potential, ±0.5 kcal/mol):

COCCN=C[SiH3] + BrBr → [SiH3]C=NCBr + COCBr
Broken: C-C in COCCN=C[SiH3] 73.6, Br-Br in BrBr 46.0
Formed: C-Br in [SiH3]C=NCBr 55.5, C-Br in COCBr 69.3
ΔH = 119.6 - 124.8 = -5.2 kcal/mol

COCN=CCC(C)=O + Br → CBr + COCN=CCC=O
Broken: C-C in COCN=CCC(C)=O 85.0, Br-H in Br 87.2
Formed: C-Br in CBr 70.2, C-H in COCN=CCC=O 89.7
ΔH = 172.2 - 159.9 = 12.3 kcal/mol